Calculated geometry (gas phase, Å, at the energy minimum):

23
C7H14OS
H -0.897 1.471 -1.069
H -0.337 2.114 2.715
H -0.957 -1.457 2.345
H 1.805 0.068 -1.289
H 1.163 1.165 2.822
H 1.515 1.607 -0.503
C 1.055 0.647 -0.742
C -0.187 0.838 -1.605
C -0.840 -0.504 -1.915
C 0.441 1.621 2.138
H 1.637 -0.282 1.128
C 0.725 -0.100 0.549
H -1.920 -0.704 -0.056
H 0.078 1.357 -2.527
S -0.242 -2.408 1.734
H 0.956 2.370 1.531
C 0.069 -1.440 0.231
O -0.188 0.640 1.346
H -1.602 -2.238 -0.854
H 0.802 -2.037 -0.319
C -1.176 -1.260 -0.631
H -1.744 -0.361 -2.508
H -0.156 -1.107 -2.519
SMILES: CO[C@@H]1CCCC[C@@H]1S

23
C7H14OS
H 0.656 1.718 -0.579
H 1.095 -0.631 -1.425
C -1.022 -1.047 -1.349
H -1.738 -1.481 -0.645
H 1.113 2.185 1.980
H -1.009 -1.693 -2.227
H 1.345 -1.129 2.746
C 0.386 -0.094 0.511
C 0.362 -1.009 -0.709
C 2.029 -1.074 1.894
H -0.298 -0.476 1.281
C -0.065 1.307 0.131
H -2.172 0.923 0.233
O 1.692 0.006 1.052
C -1.450 1.277 -0.509
S -0.141 2.411 1.572
H -0.810 0.758 -2.495
C -1.476 0.358 -1.725
H 0.678 -2.013 -0.422
H -1.745 2.291 -0.782
H -2.479 0.336 -2.151
H 2.010 -2.028 1.363
H 3.038 -0.894 2.255
SMILES: CO[C@@H]1CCCC[C@H]1S